Calculated bonds broken and formed (gas phase, 298.15 K, bond dissociation enthalpies in kcal/mol, from a machine-learned potential, ±0.5 kcal/mol)

CC(C)C1CCC1=O + C (methane) -> CCC(C)C1CCC1=O + [H][H] (hydrogen); broken C-H in CC(C)C1CCC1=O 102.0, C-H in C (methane) 104.7; formed C-C in CCC(C)C1CCC1=O 89.4, H-H in [H][H] (hydrogen) 104.1; ΔH 206.7 - 193.5 = 13.2 kcal/mol